Enthalpies of isomers (calculated, gas phase, 298.15 K)

C9H15NO (±0.009 eV)

isomer	relative enthalpy (eV)
C=CC[C@H](C=O)/C=C\N(C)C	0.185
C=CC[C@H](C=O)/C=C/N(C)C	0.000

C6H10NO2P (±0.009 eV)

isomer	relative enthalpy (eV)
CP(C)CC(=O)/N=C\C=O	0.091
CP(C)CC(=O)/N=C/C=O	0.000

C5H5N3OS (±0.02 eV)

isomer	relative enthalpy (eV)
C#Cc1c(NN)noc1S	4.495
C#COCCc1nnns1	4.373
CSc1nnc(C#CN)o1	3.177
CSc1cc(C=O)nnn1	2.667
C[S@](=O)c1cc(C#N)[nH]n1	2.227
c1nnc2c(n1)COCS2	2.211
O/N=C/c1ccnc(S)n1	2.061
N#Cc1snnc1CCO	1.823
NC(=O)c1ccc(S)nn1	0.745
NC(=O)c1ncc(S)cn1	0.154
NC(=O)c1cnc(S)cn1	0.028
NC(=O)c1cnc(S)nc1	0.000

C10H14O2 (±0.02 eV)

isomer	relative enthalpy (eV)
COC[C@H]1CC[C@@H]1c1ccco1	0.883
O=C[C@H]1C[C@H](C2CC2)CCC1=O	0.000